Relaxed molecules: computed positions (Å); atoms in the order of the SMILES, hydrogens last

**CP(C)CC(=O)C[C@@H](O)c1ccncc1**

31
CP(C)CC(=O)C[C@@H](O)c1ccncc1
C -2.027 1.975 -0.315
P -3.441 0.846 -0.656
C -4.064 0.644 1.054
C -2.581 -0.797 -0.895
C -1.464 -1.037 0.070
O -1.674 -1.413 1.211
C -0.058 -0.769 -0.422
C 0.960 -0.668 0.712
O 1.054 -1.887 1.414
C 2.314 -0.313 0.162
C 3.327 -1.256 0.046
C 4.542 -0.867 -0.510
N 4.805 0.366 -0.946
C 3.824 1.265 -0.825
C 2.579 0.979 -0.285
H -1.407 2.088 -1.204
H -2.441 2.953 -0.077
H -1.410 1.650 0.524
H -3.289 0.329 1.751
H -4.866 -0.092 1.063
H -4.479 1.599 1.376
H -3.355 -1.551 -0.755
H -2.227 -0.834 -1.924
H 0.223 -1.596 -1.083
H -0.055 0.133 -1.034
H 0.642 0.134 1.390
H 0.166 -2.056 1.751
H 3.173 -2.266 0.394
H 5.346 -1.585 -0.607
H 4.051 2.265 -1.173
H 1.833 1.759 -0.207

**N#CC[C@@H](Br)CCCO**

19
N#CC[C@@H](Br)CCCO
N -0.478 0.761 -2.689
C -0.713 -0.155 -2.024
C -1.029 -1.292 -1.158
C -0.935 -0.945 0.331
Br -1.806 -2.420 1.285
C 0.478 -0.810 0.880
C 1.300 0.373 0.363
C 0.765 1.738 0.765
O -0.499 2.045 0.197
H -0.355 -2.117 -1.393
H -2.041 -1.615 -1.397
H -1.537 -0.072 0.555
H 1.010 -1.742 0.671
H 0.403 -0.732 1.966
H 2.305 0.276 0.781
H 1.418 0.332 -0.721
H 0.618 1.774 1.844
H 1.497 2.507 0.507
H -0.398 2.094 -0.758